**Dissociation curves (calculated, isolated molecules, molecules kept rigid in the shapes that they have in contact, zero with the same shapes far apart, from a machine-learned potential, ±0.1 kcal/mol)**

NCC1CCC1 and hydrogen fluoride, F, N···H

distance (Å)  interaction energy (kcal/mol)
1.25          -3.6
1.45          -13.3
1.65          -15.4
1.85          -14.3
2.05          -12.3
2.35          -9.2
2.65          -6.6
3.15          -3.9
3.65          -2.4
4.65          -1.0
5.65          -0.5
7.65          -0.2

C#CCSSC and ethanol, CCO, C···H

distance (Å)  interaction energy (kcal/mol)
1.96          -2.5
2.16          -4.8
2.36          -5.3
2.56          -5.0
2.76          -4.4
3.06          -3.4
3.36          -2.5
3.86          -1.5
4.36          -0.9
5.36          -0.4
6.36          -0.2
8.36          0.0